## Conformers of CSc1cc(C(C)=O)no1 (computed, gas phase, atoms numbered as in the SMILES, hydrogens last, machine-learned potential, ±0.1 kcal/mol)

conformer  shape                                energy above the lowest (kcal/mol)
1          C1-S2-C3-C4 0°; C4-C5-C6-C7 -180°    0.00
2          C1-S2-C3-C4 -178°; C4-C5-C6-C7 180°  0.28
3          C1-S2-C3-C4 180°; C4-C5-C6-C7 -1°    5.05
4          C1-S2-C3-C4 -162°; C4-C5-C6-C7 0°    5.08
5          C1-S2-C3-C4 147°; C4-C5-C6-C7 2°     5.14